Geometry and vibrations of CS(=O)(=O)[C@H](O)CC(N)=O, C4H9NO4S, computed (isolated molecules, Å, at the energy minimum)

19
C4H9NO4S
C -1.13 0.81 0.58
C -0.37 0.55 1.87
O 0.84 -1.49 0.20
H -0.76 1.11 -1.52
N -0.92 -0.33 2.73
C 1.36 -0.87 -2.28
C -0.21 0.78 -0.64
O 0.94 1.54 -0.51
H -1.96 0.12 0.44
H 1.65 -1.90 -2.48
H -1.58 -1.01 2.38
H 2.20 -0.28 -1.95
H -0.36 -0.60 3.52
S 0.18 -0.96 -0.96
H 0.88 -0.44 -3.15
O 0.65 1.18 2.13
H 1.16 1.55 0.44
O -1.02 -1.58 -1.44
H -1.55 1.82 0.66

Vibrational wavenumbers, cm⁻¹: 42, 72, 95, 171, 188, 217, 242, 296, 321, 358, 410, 438, 468, 506, 528, 552, 622, 684, 702, 764, 797, 866, 941, 971, 983, 1006, 1113, 1152, 1174, 1220, 1266, 1319, 1341, 1350, 1362, 1437, 1456, 1466, 1474, 1507, 1639, 1747, 3067, 3067, 3078, 3125, 3172, 3189, 3529, 3591, 3723
Zero-point energy: 387.6 kJ/mol
Entropy at 298.15 K (vibrations below 60 cm^-1 counted as 60): 427.8 J/(mol K)
Rotational constants (GHz): 1.949, 0.916, 0.799